Distorted molecules, computed positions (Å) and forces (meV/Å, ±9). Atoms in the order of the SMILES, hydrogens last

CC(C)[C@H]1C[C@@H]1/C=C\C(F)F

Energy above the relaxed shape: 4994 meV

atom  x (Å)   y (Å)   z (Å)   Fx (meV/Å)  Fy (meV/Å)  Fz (meV/Å)
C1    0.252   0.958   -2.068  1332        8282        -2758
C2    0.366   -0.393  -1.841  2140        -5168       5283
C3    -0.018  -1.389  -2.846  2283        6160        -4477
C4    -0.408  -0.747  -0.488  -5433       1237        -4474
C5    -0.146  -1.756  0.569   2307        -4493       -3540
C6    -0.085  -0.366  0.835   7524        2658        1052
C7    -0.928  0.154   1.777   -405        6148        6533
C8    -0.667  1.181   2.845   1603        -5955       -6823
C9    0.697   1.695   3.018   -4204       2021        4928
F10   0.928   1.530   4.471   765         -427        -2468
F11   0.492   3.072   3.009   1574        -455        -1035
H12   -0.737  1.285   -2.322  -921        -28         -220
H13   0.525   1.804   -1.204  -181        -2733       -1960
H14   0.886   1.306   -3.104  -1422       -861        2834
H15   1.436   -0.592  -1.659  -76         -91         466
H16   0.623   -1.200  -3.804  -832        -458        1532
H17   -0.947  -1.154  -3.178  -3182       393         -992
H18   0.032   -2.321  -2.637  588         -6093       1976
H19   -1.631  -0.517  -0.756  3226        -789        845
H20   -0.884  -2.440  0.880   -1061       -146        567
H21   0.739   -2.357  0.147   -741        1078        1617
H22   1.063   0.000   0.931   -2584       -635        -218
H23   -1.901  -0.192  1.782   -2043       -705        -77
H24   -1.424  1.385   3.483   -1891       908         1901
H25   1.416   1.252   2.403   1631        151         -492

C[S@](=O)CC=C=CCN

Energy above the relaxed shape: 4933 meV

atom  x (Å)   y (Å)   z (Å)   Fx (meV/Å)  Fy (meV/Å)  Fz (meV/Å)
C1    -1.207  -1.000  2.889   -1358       5219        567
S2    -1.523  -0.561  1.115   3252        -3620       175
O3    -0.394  -1.410  0.396   -2474       1738        1071
C4    -0.868  1.066   1.230   -3956       1657        -716
C5    -1.068  1.633   -0.099  13585       -4388       -2777
C6    0.141   1.415   -1.049  -5047       -488        3311
C7    1.124   0.895   -1.781  -749        8592        3733
C8    1.193   -0.307  -2.393  -6722       -1242       -7127
N9    1.896   -1.179  -1.773  2096        -105        10042
H10   -1.922  -0.220  3.492   1362        -2092       -1217
H11   -1.453  -1.982  3.092   -329        -1921       337
H12   -0.195  -0.652  3.176   -385        -736        -476
H13   -1.609  1.674   1.758   268         -434        1211
H14   0.079   1.106   1.619   2208        -14         825
H15   -1.782  2.048   -0.527  -6693       3721        -2989
H16   1.887   1.732   -1.864  -114        -1484       -229
H17   1.565   -0.197  -3.356  922         631         -2088
H18   0.045   -0.653  -2.716  1946        674         1046
H19   1.353   -1.369  -0.852  1546        482         -1339
H20   1.952   -2.020  -2.088  642         -6192       -3363

NC(N)C(=O)NC[N+](=O)[O-]

Energy above the relaxed shape: 1080 meV

atom  x (Å)   y (Å)   z (Å)   Fx (meV/Å)  Fy (meV/Å)  Fz (meV/Å)
N1    1.937   -1.770  0.648   -16         -11         -7
C2    1.002   -1.151  -0.271  -8          -6          -23
N3    -0.034  -2.054  -0.744  4           0           22
C4    0.394   0.056   0.442   57          59          8
O5    1.050   0.764   1.179   -28         -26         12
N6    -0.917  0.288   0.153   -94         -22         92
C7    -1.511  1.504   0.524   367         -175        -472
N8    -1.211  2.628   -0.468  2464        -119        -3927
O9    -1.702  3.707   -0.183  866         -1185       -830
O10   -0.399  2.331   -1.642  -3644       1372        5211
H11   2.661   -2.267  0.149   -5          11          3
H12   2.374   -1.048  1.208   12          3           1
H13   1.477   -0.725  -1.163  -6          11          9
H14   0.308   -2.607  -1.516  -1          0           -6
H15   -0.264  -2.697  0.005   1           2           2
H16   -1.329  -0.320  -0.537  3           33          -18
H17   -2.593  1.448   0.556   -20         17          -55
H18   -1.110  1.863   1.466   47          37          -20

C(=Cc1ccco1)=CC1CC1

Energy above the relaxed shape: 2356 meV

atom  x (Å)   y (Å)   z (Å)   Fx (meV/Å)  Fy (meV/Å)  Fz (meV/Å)
C1    -0.829  -1.142  -0.380  -29         -114        -63
C2    -1.570  -0.074  -0.575  -17         59          -14
C3    -1.058  1.212   -1.003  -44         36          60
C4    -1.681  2.400   -1.239  38          -27         -3
C5    -0.657  3.323   -1.618  9           -5          -3
C6    0.504   2.626   -1.582  16          23          -6
O7    0.282   1.337   -1.209  10          -7          1
C8    -0.061  -2.177  -0.159  -1120       -139        -134
C9    0.633   -2.438  1.129   -3322       -1186       -1685
C10   0.674   -1.379  2.187   -3641       2028        1412
C11   1.683   -1.537  1.263   8902        -5708       5273
H12   -2.639  -0.121  -0.406  20          -12         -45
H13   -2.736  2.587   -1.150  -14         0           0
H14   -0.769  4.360   -1.878  -1          8           -7
H15   1.527   2.885   -1.785  -13         -4          1
H16   0.121   -2.874  -0.971  59          15          29
H17   0.596   -3.464  1.464   601         65          -96
H18   0.619   -1.698  3.217   620         107         -68
H19   0.175   -0.448  1.966   -990        -106        336
H20   2.713   -2.235  1.912   -2425       1964        -1857
H21   2.236   -0.982  0.670   1340        3005        -3131

Cc1ccc(CC(=O)OP(=O)(O)O)cc1

Energy above the relaxed shape: 1459 meV

atom  x (Å)   y (Å)   z (Å)   Fx (meV/Å)  Fy (meV/Å)  Fz (meV/Å)
C1    -3.360  2.121   -0.927  3741        -784        -643
C2    -2.393  1.019   -0.428  -1019       3798        2510
C3    -1.689  1.305   0.846   -267        -2315       -3286
C4    -0.794  0.372   1.264   9           -1997       -163
C5    -0.700  -0.890  0.534   2956        1159        3532
C6    0.353   -1.912  1.026   -339        -620        869
C7    1.711   -1.657  0.431   507         -2767       -4993
O8    2.207   -2.274  -0.584  -1746       1400        3398
O9    2.305   -0.632  0.941   1188        1864        1106
P10   3.646   0.140   0.291   -1142       -1663       -903
O11   4.233   0.974   1.296   162         714         241
O12   3.046   0.739   -1.046  -883        3299        1404
O13   4.473   -1.008  -0.304  1617        302         663
C14   -1.360  -1.096  -0.581  -2015       405         -2268
C15   -2.264  -0.131  -1.070  -190        -1304       -2105
H16   -2.819  2.833   -1.561  182         161         486
H17   -3.768  2.587   -0.115  -1150       1413        1901
H18   -4.081  1.786   -1.570  -2022       -1340       -1288
H19   -1.808  2.222   1.295   -336        1828        1023
H20   -0.194  0.427   2.171   -188        369         -180
H21   0.556   -1.828  2.123   -637        48          -711
H22   -0.013  -2.948  0.831   592         823         -73
H23   2.720   1.688   -0.808  681         -2346       -929
H24   3.952   -1.748  -0.603  -909        -702        -420
H25   -1.245  -1.945  -1.178  373         -1451       -510
H26   -2.828  -0.232  -2.048  840         -294        1334

ClC1C=CCC=C1

Energy above the relaxed shape: 256 meV

atom  x (Å)   y (Å)   z (Å)   Fx (meV/Å)  Fy (meV/Å)  Fz (meV/Å)
Cl1   1.169   2.279   1.322   -49         29          20
C2    0.408   0.634   1.243   -554        -387        22
C3    1.303   -0.272  0.467   347         -830        -1012
C4    0.903   -0.894  -0.691  443         1554        2485
C5    -0.467  -0.739  -1.245  1482        1303        -2133
C6    -1.342  0.141   -0.484  -998        1289        1753
C7    -0.983  0.741   0.681   555         -438        -1497
H8    0.328   0.326   2.288   252         85          -82
H9    2.336   -0.403  0.880   -1071       69          -576
H10   1.621   -1.502  -1.180  334         -531        -521
H11   -0.895  -1.684  -1.347  -870        -1721       -215
H12   -0.376  -0.364  -2.334  -164        -413        1436
H13   -2.377  0.292   -0.835  672         -134        114
H14   -1.641  1.413   1.192   -378        126         204